Acidities (computed, isolated molecules, 298.15 K, ±0.4 kcal/mol):

CCC(=C=O)C[N+](=O)[O-]:

ion formed: atom | deprotonation enthalpy (kcal/mol)
CCC(=C=O)[CH-][N+](=O)[O-]: C | 346.5

CCC(O)=C=O:

CCC([O-])=C=O: O | 354.1